**Conformers of CC(=O)OC[C@@H](C=O)CF (calculated, gas phase, atoms numbered as in the SMILES, hydrogens last, from a machine-learned potential, ±0.1 kcal/mol)**

conformer  shape                                                                                      relative energy (kcal/mol)
1          C1-C2-O4-C5 -180°; C2-O4-C5-C6 90°; O4-C5-C6-C7 -67°; C5-C6-C7-O8 119°; C5-C6-C9-F10 60°   0.00
2          C1-C2-O4-C5 -178°; C2-O4-C5-C6 -78°; O4-C5-C6-C7 179°; C5-C6-C7-O8 -7°; C5-C6-C9-F10 -62°  0.57
3          C1-C2-O4-C5 -180°; C2-O4-C5-C6 81°; O4-C5-C6-C7 63°; C5-C6-C7-O8 159°; C5-C6-C9-F10 -55°   1.39
4          C1-C2-O4-C5 -176°; C2-O4-C5-C6 93°; O4-C5-C6-C7 -63°; C5-C6-C7-O8 104°; C5-C6-C9-F10 166°  1.45
5          C1-C2-O4-C5 -178°; C2-O4-C5-C6 -81°; O4-C5-C6-C7 178°; C5-C6-C7-O8 4°; C5-C6-C9-F10 175°   1.55